Calculated positions (Å) and forces (eV/Å, ±0.009), one bond to hydrogen stretched or pressed. Atoms in the order of the SMILES, hydrogens last

molecule,bond,relaxed length (Å),length (Å),"force on H, away from its neighbour (eV/Å)",energy above the relaxed shape (eV)
C=C[C@H](CO)O/C=C\c1ccco1,C10–H23,1.074,0.986,4.107,0.164
O=C[C@H]1C(=O)NC(=O)[C@H]1Oc1ccccc1,C14–H23,1.080,0.994,3.894,0.154
CS(=O)(=O)C[C@H](N)[N+](=O)[O-],C5–H14,1.090,1.002,3.738,0.150
C[S@](=O)C/C(O)=C\[N+](=O)[O-],C1–H11,1.087,0.957,6.532,0.375
CC(=O)CC[C@H](C#N)[Si](C)(C)C,C12–H29,1.091,1.004,3.689,0.147
C#CC/N=C/C=C/F,C1–H9,1.062,0.934,7.393,0.415

## C=C[C@H](CO)O/C=C\c1ccco1

25
positions, forces
C 0.221 3.891 -0.001 -0.016 -0.018 -0.010
C -0.134 2.721 -0.527 -0.016 0.024 -0.004
C 0.815 1.584 -0.717 0.038 0.010 0.029
C 1.019 1.240 -2.179 -0.018 -0.037 -0.008
O 1.910 0.159 -2.338 0.023 0.044 -0.021
O 0.298 0.379 -0.130 -0.004 -0.006 -0.023
C 0.306 0.350 1.227 -0.007 -0.023 0.023
C -0.118 -0.721 1.909 0.009 0.026 0.005
C -0.628 -1.934 1.323 -0.034 -0.089 -0.012
C -0.893 -2.356 0.050 -0.483 -2.113 3.365
C -1.393 -3.690 0.164 0.009 -0.021 0.021
C -1.394 -3.983 1.487 -0.001 0.024 -0.003
O -0.934 -2.928 2.210 0.000 -0.012 0.010
H -0.485 4.702 0.099 0.003 -0.001 0.000
H 1.234 4.068 0.337 0.004 0.000 0.004
H -1.152 2.547 -0.857 0.003 0.007 0.004
H 1.785 1.811 -0.263 -0.016 -0.011 -0.007
H 0.043 1.022 -2.627 0.010 0.000 0.001
H 1.451 2.095 -2.693 0.002 0.007 -0.006
H 1.602 -0.545 -1.761 -0.023 -0.031 0.020
H 0.671 1.238 1.725 0.002 0.001 -0.003
H -0.074 -0.679 2.986 0.004 0.001 0.002
H -0.771 -1.823 -0.771 0.508 2.211 -3.423
H -1.706 -4.343 -0.632 0.004 0.017 0.019
H -1.678 -4.851 2.051 -0.002 -0.011 0.013

## O=C[C@H]1C(=O)NC(=O)[C@H]1Oc1ccccc1

25
positions, forces
O -0.869 -3.067 1.679 -0.005 0.001 -0.010
C 0.136 -2.753 1.098 0.021 -0.001 0.003
C 1.040 -1.644 1.606 -0.014 0.004 -0.031
C 2.502 -1.849 1.251 -0.013 0.048 0.002
O 3.122 -2.878 1.282 0.014 -0.031 -0.004
N 3.013 -0.607 0.911 -0.034 -0.002 0.011
C 2.071 0.404 0.861 0.014 0.004 0.010
O 2.302 1.571 0.682 -0.002 -0.018 -0.005
C 0.697 -0.268 1.026 -0.004 -0.002 0.008
O 0.127 -0.478 -0.252 -0.003 -0.008 -0.004
C -0.737 0.479 -0.745 -0.012 0.010 0.007
C -1.652 0.023 -1.689 -0.006 -0.011 -0.025
C -2.554 0.915 -2.249 0.076 -0.042 0.058
C -2.551 2.254 -1.865 2.456 -2.396 1.512
C -1.630 2.693 -0.924 0.030 -0.073 0.002
C -0.708 1.813 -0.360 0.026 0.009 0.020
H 0.449 -3.248 0.167 -0.009 0.005 0.011
H 0.960 -1.618 2.693 0.004 -0.005 0.012
H 3.989 -0.452 0.717 0.029 0.002 -0.010
H 0.036 0.321 1.658 0.000 0.004 0.001
H -1.646 -1.022 -1.963 0.003 0.006 0.006
H -3.266 0.561 -2.980 -0.010 0.000 -0.006
H -3.202 2.890 -2.264 -2.548 2.495 -1.565
H -1.610 3.732 -0.629 -0.004 0.006 -0.001
H 0.038 2.175 0.331 -0.010 -0.006 -0.008

## CS(=O)(=O)C[C@H](N)[N+](=O)[O-]

18
positions, forces
C -1.045 1.742 -1.218 0.001 -0.009 0.011
S -1.450 0.964 0.309 0.009 0.044 -0.069
O -2.854 0.684 0.306 0.010 -0.015 0.013
O -0.859 1.720 1.374 0.005 0.002 0.013
C -0.630 -0.625 0.276 1.698 1.808 -2.553
C 0.858 -0.530 0.565 -0.012 0.040 -0.068
N 1.595 -0.013 -0.526 0.003 -0.021 -0.011
N 1.285 -1.963 0.953 -0.001 -0.015 0.008
O 0.992 -2.332 2.076 -0.010 0.012 -0.016
O 1.851 -2.632 0.104 -0.001 0.009 0.007
H -1.443 1.147 -2.035 -0.004 -0.007 -0.002
H -1.540 2.709 -1.181 -0.004 0.021 -0.002
H 0.032 1.849 -1.284 0.005 0.003 -0.003
H -1.097 -1.136 1.001 -1.744 -1.915 2.695
H -0.830 -1.100 -0.684 0.026 0.027 -0.046
H 1.023 0.051 1.467 0.001 -0.005 0.009
H 2.553 0.177 -0.270 0.020 0.002 -0.002
H 1.604 -0.670 -1.297 -0.002 0.019 0.016

## C[S@](=O)C/C(O)=C\[N+](=O)[O-]

17
positions, forces
C -0.239 -1.640 1.253 -0.917 4.339 -4.420
S 1.195 -1.707 0.184 -0.003 0.062 -0.077
O 2.336 -1.108 0.949 -0.002 -0.012 0.015
C 0.691 -0.411 -0.982 0.025 -0.007 -0.001
C 0.475 0.889 -0.281 0.002 0.029 0.014
O 1.534 1.366 0.390 -0.027 0.000 -0.022
C -0.639 1.647 -0.275 0.005 -0.049 -0.016
N -1.867 1.319 -0.936 0.019 0.035 0.012
O -2.074 0.174 -1.340 -0.005 -0.023 -0.011
O -2.676 2.232 -1.035 -0.011 0.001 -0.002
H -0.103 -2.295 1.937 0.937 -4.486 4.654
H -0.317 -0.646 1.691 -0.018 0.031 -0.092
H -1.124 -1.876 0.666 -0.008 0.072 -0.065
H 1.546 -0.317 -1.652 0.001 0.000 -0.006
H -0.186 -0.747 -1.523 -0.014 -0.007 -0.007
H 2.100 0.604 0.648 0.011 -0.006 0.011
H -0.665 2.606 0.210 0.004 0.019 0.011

## CC(=O)CC[C@H](C#N)[Si](C)(C)C

29
positions, forces
C -2.705 1.743 2.936 -0.003 0.002 -0.033
C -2.076 1.386 1.616 0.040 0.009 -0.003
O -2.691 0.808 0.745 -0.013 -0.001 0.008
C -0.628 1.791 1.431 -0.027 0.002 0.008
C 0.012 1.202 0.186 -0.014 0.002 -0.018
C 0.176 -0.327 0.252 -0.003 -0.023 0.033
C 1.003 -0.711 1.387 -0.056 0.023 -0.073
N 1.697 -1.003 2.267 0.050 -0.018 0.063
Si 0.912 -1.074 -1.340 0.053 0.019 -0.053
C 2.602 -0.337 -1.608 0.012 0.002 0.010
C 1.022 -2.918 -1.109 -0.006 0.003 0.018
C -0.244 -0.640 -2.737 3.250 1.043 -0.739
H -3.769 1.533 2.911 -0.011 0.002 0.004
H -2.531 2.794 3.168 -0.001 0.006 0.002
H -2.233 1.158 3.725 0.008 -0.016 0.017
H -0.610 2.884 1.391 0.002 0.005 0.001
H -0.068 1.519 2.330 0.002 -0.008 0.006
H 0.989 1.663 0.034 0.014 0.008 -0.003
H -0.605 1.439 -0.680 -0.002 0.002 0.007
H -0.810 -0.781 0.388 0.006 0.007 0.000
H 2.548 0.737 -1.792 0.002 -0.013 0.005
H 3.239 -0.501 -0.737 0.002 0.002 -0.014
H 3.089 -0.795 -2.471 -0.009 0.004 0.015
H 1.638 -3.165 -0.244 -0.002 -0.001 -0.006
H 1.467 -3.390 -1.986 0.001 -0.001 -0.005
H 0.036 -3.358 -0.957 0.002 0.002 0.001
H 0.072 -1.128 -3.661 0.069 0.034 0.016
H -0.266 0.434 -2.923 0.074 0.007 -0.012
H -1.182 -0.938 -2.537 -3.441 -1.103 0.745

## C#CC/N=C/C=C/F

14
positions, forces
C 0.205 0.590 -3.567 -0.393 -4.541 5.956
C 0.131 -0.140 -2.612 0.010 0.063 -0.080
C 0.060 -1.021 -1.446 -0.014 0.032 0.003
N -0.673 -0.383 -0.360 0.009 -0.011 -0.019
C -0.013 -0.165 0.706 0.010 0.002 -0.002
C -0.637 0.462 1.858 -0.010 0.010 0.013
C 0.067 0.679 2.965 0.008 -0.008 0.020
F -0.474 1.250 4.042 0.004 -0.002 -0.016
H 0.252 1.155 -4.309 0.382 4.474 -5.873
H -0.477 -1.928 -1.724 -0.005 -0.017 -0.003
H 1.075 -1.308 -1.149 0.010 -0.005 0.005
H 1.045 -0.438 0.798 -0.011 0.001 0.000
H -1.677 0.747 1.792 0.011 -0.005 -0.001
H 1.108 0.423 3.106 -0.012 0.005 -0.003